## Calculated effects of one substituent (isolated molecules, 298.15 K, machine-learned potential, ±0.5 kcal/mol)

### Bond dissociation enthalpy

substituent: molecule, product, bond dissociation enthalpy (kcal/mol)
4-fluorophenyl: Fc1ccc(C(Br)CCc2cccs2)cc1, Fc1ccc([CH]Br)cc1 + [CH2]Cc1cccs1, 80.4
2-oxopropyl: CC(=O)CC(Br)CCc1cccs1, CC(=O)C[CH]Br + [CH2]Cc1cccs1, 90.0
fluoromethyl: FCC(Br)CCc1cccs1, FC[CH]Br + [CH2]Cc1cccs1, 91.4
H: BrCCCc1cccs1, [CH2]Br + [CH2]Cc1cccs1, 91.5
phenoxy: BrC(CCc1cccs1)Oc1ccccc1, Br[CH]Oc1ccccc1 + [CH2]Cc1cccs1, 92.1
difluoromethyl: FC(F)C(Br)CCc1cccs1, FC(F)[CH]Br + [CH2]Cc1cccs1, 92.6

### Deprotonation enthalpy

substituent: molecule, product, deprotonation enthalpy (kcal/mol)
nitro: O=[N+]([O-])CCCCc1ccccc1, O=[N+]([O-])[CH-]CCCc1ccccc1, 353.0
formyl: O=CCCCCc1ccccc1, O=C[CH-]CCCc1ccccc1, 361.6
acetyl: CC(=O)CCCCc1ccccc1, CC(=O)[CH-]CCCc1ccccc1, 363.6
methylsulfonyl: CS(=O)(=O)CCCCc1ccccc1, CS(=O)(=O)[CH-]CCCc1ccccc1, 363.9
carboxy: O=C(O)CCCCc1ccccc1, O=C(O)[CH-]CCCc1ccccc1, 366.5
methoxycarbonyl: COC(=O)CCCCc1ccccc1, COC(=O)[CH-]CCCc1ccccc1, 368.3
cyano: N#CCCCCc1ccccc1, N#C[CH-]CCCc1ccccc1, 369.9
carbamoyl: NC(=O)CCCCc1ccccc1, NC(=O)[CH-]CCCc1ccccc1, 370.2

### Oxime formation with NO

substituent: molecule, product, reaction enthalpy (kcal/mol)
carbamoyl: NC(=O)CCCC=O, NC(=O)CCCC=NO + O, -13.4
4-methoxyphenyl: COc1ccc(CCCC=O)cc1, COc1ccc(CCCC=NO)cc1 + O, -12.6
phenyl: O=CCCCc1ccccc1, ON=CCCCc1ccccc1 + O, -12.6
ethyl: CCCCCC=O, CCCCCC=NO + O, -12.6
methyl: CCCCC=O, CCCCC=NO + O, -12.6
carboxymethyl: O=CCCCCC(=O)O, O=C(O)CCCCC=NO + O, -12.5
nitro: O=CCCC[N+](=O)[O-], O=[N+]([O-])CCCC=NO + O, -12.2
4-fluorophenyl: O=CCCCc1ccc(F)cc1, ON=CCCCc1ccc(F)cc1 + O, -12.1
methoxycarbonyl: COC(=O)CCCC=O, COC(=O)CCCC=NO + O, -12.0
formyl: O=CCCCC=O, O=CCCCC=NO + O, -12.0
bromo: O=CCCCBr, ON=CCCCBr + O, -11.7
mercapto: O=CCCCS, ON=CCCCS + O, -11.6